## Vibrations of Cc1c(CCC[C@@H]2Cc3ccccc3CS2)nnc2nocc12, C18H19N3OS (computed, gas phase, harmonic)

Harmonic vibrations (cm^-1): 11, 19, 27, 41, 75, 93, 96, 126, 145, 178, 183, 201, 258, 268, 276, 290, 309, 345, 352, 362, 399, 435, 449, 485, 494, 516, 530, 549, 570, 599, 612, 616, 636, 662, 665, 717, 758, 762, 775, 780, 786, 808, 824, 856, 877, 894, 900, 904, 940, 943, 951, 962, 979, 998, 1024, 1050, 1055, 1061, 1075, 1093, 1097, 1122, 1133, 1144, 1160, 1175, 1179, 1186, 1198, 1212, 1239, 1246, 1264, 1292, 1295, 1300, 1312, 1324, 1332, 1347, 1352, 1367, 1378, 1388, 1413, 1417, 1466, 1470, 1476, 1482, 1488, 1492, 1495, 1499, 1500, 1504, 1527, 1605, 1631, 1655, 1657, 3016, 3018, 3031, 3037, 3038, 3048, 3049, 3063, 3078, 3083, 3102, 3106, 3114, 3146, 3171, 3175, 3191, 3205, 3276
Zero-point energy: 9.262 eV
Entropy at 298.15 K (vibrations below 60 cm^-1 counted as 60): 604.8 J/(mol K)
Rotational constants (GHz): 0.528, 0.104, 0.101